Tautomers (computed, isolated molecules, 298.15 K, ±0.014 eV)

tautomer A: tautomer B; ΔH (A to B) (eV); ΔG (A to B) (eV); B at equilibrium (%)
NC(O)C(=O)CO: NC(O)C(O)C=O; 0.050; 0.050; 13
NC(O)C(=O)CO: NC(O)=C(O)CO; 0.407; 0.382; <1
NC(O)C(=O)CO: N=C(O)C(O)CO; -0.114; -0.096; 98
NC(O)C(=O)CO: NC(=O)C(O)CO; -0.660; -0.667; >99